**Bond strengths of C=CCn1cccc1 (calculated, gas phase, 298.15 K, ±0.02 eV)**

bond  radicals formed         bond dissociation enthalpy (eV)
C-H   C=CCn1[c]ccc1 + [H]     5.196
C-H   C=CCn1c[c]cc1 + [H]     5.169
C-H   [CH]=CCn1cccc1 + [H]    4.858
C-H   C=[C]Cn1cccc1 + [H]     4.736
C-C   [CH]=C + [CH2]n1cccc1   4.071
C-H   C=C[CH]n1cccc1 + [H]    3.599
C-N   [CH2]C=C + C1=C[N]C=C1  2.856